Enthalpies of isomers, calculated (isolated molecules, 298.15 K)

**C14H16N2 (±0.7 kcal/mol)**

| isomer | relative enthalpy (kcal/mol) |
| --- | --- |
| Cc1cnncc1CCCc1ccccc1 | 26.6 |
| Nc1ccccc1CCCc1ccccn1 | 0.0 |
| C=Cc1cc(Cc2cccc(NC)c2)c[nH]1 | 23.6 |
| C=Cc1cccc(NCc2ccn(C)c2)c1 | 30.3 |
| c1cc2ccc3c(c2nn1)CCCCCC3 | 22.6 |
| C[C@@H](c1ccc2nccnc2c1)C1CCC1 | 22.2 |

**C15H20N2O (±0.3 kcal/mol)**

| isomer | relative enthalpy (kcal/mol) |
| --- | --- |
| O=C(Nc1cccnc1)[C@@H]1CC[C@H]2CCC[C@@H]2C1 | 0.0 |
| O=C(Nc1cccnc1)[C@@H]1CC[C@@H]2CCC[C@H]2C1 | 1.1 |
| O=C(Nc1cccnc1)[C@@H]1CC[C@H]2CCC[C@H]2C1 | 0.7 |
| O=C(Nc1cccnc1)[C@@H]1CC[C@@H]2CCC[C@@H]2C1 | 3.4 |

**C7H6N2O (±0.5 kcal/mol)**

| isomer | relative enthalpy (kcal/mol) |
| --- | --- |
| C#C[C@@H](O)c1ccnnc1 | 1.9 |
| C#Cc1cccnc1NO | 0.0 |

**C5H5N3O2 (±0.2 kcal/mol)**

| isomer | relative enthalpy (kcal/mol) |
| --- | --- |
| [N-]=[N+]=NC(=O)/C=C/CC=O | 0.0 |
| [N-]=[N+]=NC(=O)/C=C\CC=O | 0.7 |

**C13H27NSi (±0.2 kcal/mol)**

| isomer | relative enthalpy (kcal/mol) |
| --- | --- |
| C=C([C@@H]1C[C@H](C(C)(C)C)CN1)[Si](C)(C)C | 0.0 |
| C=C([C@@H]1C[C@@H](C(C)(C)C)CN1)[Si](C)(C)C | 0.0 |

**C16H23N5O3 (±0.3 kcal/mol)**

| isomer | relative enthalpy (kcal/mol) |
| --- | --- |
| CC(=O)N[C@@H](C(=O)[C@@H]1CCO[C@@H]2CCCN[C@@H]21)c1ncc(C)nn1 | 0.0 |
| CC(=O)N[C@@H](C(=O)[C@@H]1CCO[C@@H]2CCCN[C@H]21)c1ncc(C)nn1 | 0.2 |
| CC(=O)N[C@@H](C(=O)[C@@H]1CCO[C@H]2CCCN[C@@H]21)c1ncc(C)nn1 | 4.1 |
| CC(=O)N[C@@H](C(=O)[C@@H]1CCO[C@H]2CCCN[C@H]21)c1ncc(C)nn1 | 8.0 |